Tautomers (computed, gas phase, 298.15 K, machine-learned potential, ±0.02 eV)

| tautomer A | tautomer B | ΔH (A to B) (eV) | ΔG (A to B) (eV) |
| --- | --- | --- | --- |
| C#CCC=CC(=O)CO | C#CC=CC=C(O)CO | 0.248 | 0.253 |
| C#CCC=CC(=O)CO | C#CC=CCC(O)=CO | 0.342 | 0.355 |
| C#CCC=CC(=O)CO | C#CC=CCC(=O)CO | -0.033 | -0.028 |
| C#CCC=CC(=O)CO | C#CCC=CC(O)=CO | 0.342 | 0.347 |
| C#CCC=CC(=O)COC | C#CC=CCC(=O)COC | -0.074 | -0.092 |
| C#CCC=CC(=O)COC | C#CC=CCC(O)=COC | 0.236 | 0.236 |
| C#CCC=CC(=O)COC | C#CCC=CC(O)=COC | 0.228 | 0.220 |
| C#CCC=CC(=O)COC | C#CC=CC=C(O)COC | 0.055 | 0.062 |
| C#CCC=CC(=O)COC(F)(F)F | C#CC=CCC(O)=COC(F)(F)F | 0.277 | 0.284 |
| C#CCC=CC(=O)COC(F)(F)F | C#CCC=CC(O)=COC(F)(F)F | 0.319 | 0.313 |
| C#CCC=CC(=O)COC(F)(F)F | C#CC=CC=C(O)COC(F)(F)F | 0.089 | 0.096 |
| C#CCC=CC(=O)COC(F)(F)F | C#CC=CCC(=O)COC(F)(F)F | -0.027 | -0.015 |
| C#CCC=CC(=O)CP(C)C | C#CC=CC=C(O)CP(C)C | 0.172 | 0.160 |
| C#CCC=CC(=O)CP(C)C | C#CC=CCC(=O)CP(C)C | -0.079 | -0.062 |
| C#CCC=CC(=O)CP(C)C | C#CC=CCC(O)=CP(C)C | 0.273 | 0.259 |
| C#CCC=CC(=O)CP(C)C | C#CCC=CC(O)=CP(C)C | 0.236 | 0.226 |
| C#CCCC(=O)C=C | C#CCC=C(O)C=C | 0.429 | 0.435 |
| C=C(C)C=CC(=O)Cc1ccc(C#N)cc1 | C=C(C)C=CC(O)=Cc1ccc(C#N)cc1 | 0.221 | 0.232 |
| C=C(C)CC(=O)C=CC(F)(F)F | CC(C)=CC(=O)C=CC(F)(F)F | -0.139 | -0.160 |
| C=C(C)CC(=O)C=CC(F)(F)F | C=C(C)C=C(O)C=CC(F)(F)F | 0.157 | 0.190 |
| C=C(C)CC(=O)C=Cc1ccncc1 | CC(C)=CC(=O)C=Cc1ccncc1 | -0.118 | -0.135 |
| C=C(C)CC(=O)C=Cc1ccncc1 | C=C(C)C=C(O)C=Cc1ccncc1 | 0.177 | 0.205 |